Conformers, computed (gas phase, atoms numbered as in the SMILES, hydrogens last, machine-learned potential, ±0.4 kJ/mol):

**NC(=O)CSc1nc(S)nc2c1cc(F)c1nc(B(O)O)nnc12**

conformer: shape | relative energy (kJ/mol)
1: H25-N1-C2-O3 -8°; N1-C2-C4-S5 -34°; C2-C4-S5-C6 -63°; C4-S5-C6-N7 4°; N7-C8-S9-H29 2° | 0.00
2: H25-N1-C2-O3 -5°; N1-C2-C4-S5 -158°; C2-C4-S5-C6 65°; C4-S5-C6-N7 2°; N7-C8-S9-H29 -3° | 8.36
3: H25-N1-C2-O3 -177°; N1-C2-C4-S5 41°; C2-C4-S5-C6 -166°; C4-S5-C6-N7 0°; N7-C8-S9-H29 -1° | 13.73
4: H25-N1-C2-O3 -9°; N1-C2-C4-S5 -33°; C2-C4-S5-C6 -64°; C4-S5-C6-N7 4°; N7-C8-S9-H29 2° | 37.14

**C[C@H](c1cc(F)ccn1)S(=O)(=O)[C@@H]1CCc2cnnnc21**

1: C1-C2-C3-C4 144°; C1-C2-S10-O11 -60°; C2-S10-C13-C14 180° | 0.00
2: C1-C2-C3-C4 -19°; C1-C2-S10-O11 -42°; C2-S10-C13-C14 -173° | 0.68
3: C1-C2-C3-C4 153°; C1-C2-S10-O11 -170°; C2-S10-C13-C14 -147° | 4.32
4: C1-C2-C3-C4 -23°; C1-C2-S10-O11 83°; C2-S10-C13-C14 -173° | 5.28
5: C1-C2-C3-C4 -72°; C1-C2-S10-O11 -63°; C2-S10-C13-C14 56° | 8.63

**OCc1ccnc(O)c1**

1: H10-O1-C2-C3 -61°; O1-C2-C3-C4 -35°; N6-C7-O8-H15 0° | 0.00
2: H10-O1-C2-C3 180°; O1-C2-C3-C4 -179°; N6-C7-O8-H15 0° | 1.64
3: H10-O1-C2-C3 174°; O1-C2-C3-C4 -20°; N6-C7-O8-H15 0° | 2.77
4: H10-O1-C2-C3 65°; O1-C2-C3-C4 -157°; N6-C7-O8-H15 -180° | 19.80
5: H10-O1-C2-C3 -178°; O1-C2-C3-C4 -180°; N6-C7-O8-H15 180° | 20.57